**Computed reaction enthalpies from bond strengths (gas phase, 298.15 K, bond dissociation enthalpies in kJ/mol, from a machine-learned potential, ±1.8 kJ/mol)**

FC(F)(F)C=S + chloromethane, CCl -> CC(=S)C(F)(F)F + hydrogen chloride, Cl
Broken: C-H in FC(F)(F)C=S 394.7, C-Cl in chloromethane, CCl 349.7
Formed: C-C in CC(=S)C(F)(F)F 370.6, H-Cl in hydrogen chloride, Cl 431.1
ΔH = 744.4 - 801.7 = -57.3 kJ/mol

FCC=S + ammonia, N -> NCF + C=S
Broken: C-C in FCC=S 352.7, N-H in ammonia, N 448.6
Formed: C-N in NCF 401.0, C-H in C=S 384.8
ΔH = 801.3 - 785.8 = 15.5 kJ/mol

Fc1ccc(C=S)cc1 + chloromethane, CCl -> CC(=S)c1ccc(F)cc1 + hydrogen chloride, Cl
Broken: C-H in Fc1ccc(C=S)cc1 385.7, C-Cl in chloromethane, CCl 349.7
Formed: C-C in CC(=S)c1ccc(F)cc1 348.9, H-Cl in hydrogen chloride, Cl 431.1
ΔH = 735.4 - 780.0 = -44.6 kJ/mol

O=C(O)C=S + water, O -> hydrogen peroxide, OO + O=CC=S
Broken: O-C in O=C(O)C=S 363.5, O-H in water, O 496.4
Formed: O-O in hydrogen peroxide, OO 209.5, C-H in O=CC=S 293.3
ΔH = 859.9 - 502.8 = 357.1 kJ/mol

O=CC=S + chloromethane, CCl -> acetaldehyde, CC=O + S=CCl
Broken: C-C in O=CC=S 318.9, C-Cl in chloromethane, CCl 349.7
Formed: C-C in acetaldehyde, CC=O 353.0, C-Cl in S=CCl 332.5
ΔH = 668.6 - 685.5 = -16.9 kJ/mol